**Reaction enthalpies from bond strengths, calculated (gas phase, 298.15 K, bond dissociation enthalpies in kcal/mol, from a machine-learned potential, ±0.6 kcal/mol)**

CS(=O)(=O)c1cccc(CCCO)c1 + chloromethane, CCl -> methane, C + CS(=O)(=O)c1cccc(CCCO)c1Cl
Broken: H-C in CS(=O)(=O)c1cccc(CCCO)c1 114.3, C-Cl in chloromethane, CCl 83.6
Formed: H-C in methane, C 104.7, C-Cl in CS(=O)(=O)c1cccc(CCCO)c1Cl 94.3
ΔH = 197.9 - 199.0 = -1.1 kcal/mol

CS(=O)(=O)c1cccc(CCN)c1 + water, O -> CS(=O)(=O)O + NCCc1ccccc1
Broken: S-C in CS(=O)(=O)c1cccc(CCN)c1 83.3, O-H in water, O 118.6
Formed: S-O in CS(=O)(=O)O 90.4, C-H in NCCc1ccccc1 112.4
ΔH = 201.9 - 202.8 = -0.9 kcal/mol

CSCCc1cccc(C#N)c1 + chlorine, ClCl -> hydrogen chloride, Cl + CSCCc1cc(Cl)cc(C#N)c1
Broken: H-C in CSCCc1cccc(C#N)c1 113.3, Cl-Cl in chlorine, ClCl 57.8
Formed: H-Cl in hydrogen chloride, Cl 103.0, C-Cl in CSCCc1cc(Cl)cc(C#N)c1 96.4
ΔH = 171.1 - 199.4 = -28.3 kcal/mol

CSCCc1cccc(Cc2ccccc2)c1 + water, O -> OCCc1cccc(Cc2ccccc2)c1 + methanethiol, CS
Broken: C-S in CSCCc1cccc(Cc2ccccc2)c1 75.0, O-H in water, O 118.6
Formed: C-O in OCCc1cccc(Cc2ccccc2)c1 96.1, S-H in methanethiol, CS 86.1
ΔH = 193.6 - 182.2 = 11.4 kcal/mol